Computed conformers (gas phase, atoms numbered as in the SMILES, hydrogens last, from a machine-learned potential, ±0.1 kcal/mol)

CP(C)[C@@]1(O)OCCC[C@H]1/C=N/O:

conformer  shape                                                                                                                                    relative energy (kcal/mol)
1          C1-P2-C4-O5 39°; P2-C4-O5-H20 57°; C9-C10-C11-N12 7°; C11-N12-O13-H29 180°                                                               0.00
2          C1-P2-C4-O5 -172°; P2-C4-O5-H20 58°; C9-C10-C11-N12 5°; C11-N12-O13-H29 180°                                                             0.34
3          C1-P2-C4-O5 151°; P2-C4-O5-H20 68°; C9-C10-C11-N12 7°; C11-N12-O13-H29 179°; P2 on C4 axial; O5 on C4 equatorial; C11 on C10 equatorial  1.54
4          C1-P2-C4-O5 51°; P2-C4-O5-H20 82°; C9-C10-C11-N12 -119°; C11-N12-O13-H29 180°                                                            1.90

CP(C)[C@@]1(OC(F)(F)F)CCC[C@@H](N(CNN)c2ccccn2)C1:

conformer  shape                                                                                                                                                       relative energy (kcal/mol)
1          C1-P2-C4-O5 49°; P2-C4-O5-C6 114°; C4-O5-C6-F7 -156°; C12-C13-N14-C15 78°; C13-N14-C15-N16 97°; P2 on C4 equatorial; O5 on C4 axial; N14 on C13 equatorial  0.00
2          C1-P2-C4-O5 -166°; P2-C4-O5-C6 -60°; C4-O5-C6-F7 68°; C12-C13-N14-C15 74°; C13-N14-C15-N16 94°; P2 on C4 equatorial; O5 on C4 axial; N14 on C13 equatorial  0.17
3          C1-P2-C4-O5 63°; P2-C4-O5-C6 -58°; C4-O5-C6-F7 87°; C12-C13-N14-C15 48°; C13-N14-C15-N16 -89°; P2 on C4 equatorial; O5 on C4 axial; N14 on C13 equatorial   0.22
4          C1-P2-C4-O5 60°; P2-C4-O5-C6 -165°; C4-O5-C6-F7 65°; C12-C13-N14-C15 76°; C13-N14-C15-N16 88°                                                               2.89
5          C1-P2-C4-O5 -47°; P2-C4-O5-C6 124°; C4-O5-C6-F7 -57°; C12-C13-N14-C15 40°; C13-N14-C15-N16 60°                                                              4.77

CP(C)[C@@]1(OC(F)(F)F)CCC[C@H](N(CNN)c2ccccn2)C1:

conformer  shape                                                                                                                                                           relative energy (kcal/mol)
1          C1-P2-C4-O5 52°; P2-C4-O5-C6 -151°; C4-O5-C6-F7 -170°; C12-C13-N14-C15 -57°; C13-N14-C15-N16 -133°; P2 on C4 axial; O5 on C4 equatorial; N14 on C13 equatorial  0.00
2          C1-P2-C4-O5 62°; P2-C4-O5-C6 -154°; C4-O5-C6-F7 -168°; C12-C13-N14-C15 70°; C13-N14-C15-N16 -153°; P2 on C4 axial; O5 on C4 equatorial; N14 on C13 equatorial   6.30
3          C1-P2-C4-O5 74°; P2-C4-O5-C6 48°; C4-O5-C6-F7 41°; C12-C13-N14-C15 -46°; C13-N14-C15-N16 98°                                                                    7.96
4          C1-P2-C4-O5 -65°; P2-C4-O5-C6 65°; C4-O5-C6-F7 -90°; C12-C13-N14-C15 155°; C13-N14-C15-N16 -157°; P2 on C4 axial; O5 on C4 equatorial; N14 on C13 equatorial    8.04

CP(C)[C@]1(OCS)C[C@@](F)(C=O)C1:

conformer  shape                                                                                          relative energy (kcal/mol)
1          C1-P2-C4-O5 -48°; P2-C4-O5-C6 -167°; C4-O5-C6-S7 94°; O5-C6-S7-H22 66°; C8-C9-C11-O12 53°      0.00
2          C1-P2-C4-O5 -71°; P2-C4-O5-C6 -66°; C4-O5-C6-S7 109°; O5-C6-S7-H22 -81°; C8-C9-C11-O12 2°      0.00
3          C1-P2-C4-O5 50°; P2-C4-O5-C6 169°; C4-O5-C6-S7 163°; O5-C6-S7-H22 -71°; C8-C9-C11-O12 52°      1.51
4          C1-P2-C4-O5 50°; P2-C4-O5-C6 171°; C4-O5-C6-S7 151°; O5-C6-S7-H22 69°; C8-C9-C11-O12 53°       1.54
5          C1-P2-C4-O5 -169°; P2-C4-O5-C6 -166°; C4-O5-C6-S7 -154°; O5-C6-S7-H22 -69°; C8-C9-C11-O12 52°  2.54